Computed positions (Å), relaxed molecules. Atoms in the order of the SMILES, hydrogens last

C=C[C@H](N)OC(=O)COC

21
C=C[C@H](N)OC(=O)COC
C -0.977 1.362 -3.020
C -1.213 0.613 -1.946
C -0.952 1.059 -0.542
N -0.077 2.169 -0.464
O -0.441 -0.155 0.126
C -0.403 -0.084 1.455
O -0.739 0.880 2.102
C 0.085 -1.359 2.124
O 0.583 -2.351 1.278
C 1.874 -2.051 0.789
H -0.574 2.360 -2.926
H -1.199 0.992 -4.009
H -1.633 -0.379 -2.042
H -1.878 1.308 -0.025
H 0.818 1.969 -0.886
H 0.044 2.466 0.492
H -0.774 -1.776 2.648
H 0.819 -1.056 2.878
H 1.863 -1.167 0.150
H 2.574 -1.892 1.615
H 2.198 -2.908 0.206

CP(C)[C@H]1CC[C@@H](c2ccc(C#N)cc2)C1

34
CP(C)[C@H]1CC[C@@H](c2ccc(C#N)cc2)C1
C -2.301 -0.881 -3.855
P -2.190 -0.637 -2.037
C -2.603 -2.346 -1.503
C -0.360 -0.696 -1.823
C 0.306 0.628 -2.275
C 0.660 1.352 -0.977
C 1.082 0.210 -0.049
C 1.220 0.578 1.401
C 2.419 0.362 2.080
C 2.558 0.695 3.420
C 1.482 1.257 4.105
C 1.616 1.609 5.489
N 1.723 1.899 6.606
C 0.273 1.479 3.442
C 0.149 1.141 2.105
C 0.009 -0.855 -0.329
H -1.925 -0.001 -4.373
H -3.345 -1.014 -4.138
H -1.733 -1.755 -4.179
H -1.990 -3.087 -2.020
H -3.653 -2.548 -1.714
H -2.452 -2.448 -0.429
H 0.029 -1.536 -2.406
H -0.338 1.228 -2.918
H 1.215 0.412 -2.838
H -0.226 1.843 -0.570
H 1.437 2.105 -1.100
H 2.048 -0.169 -0.398
H 3.256 -0.073 1.549
H 3.493 0.524 3.936
H -0.558 1.914 3.979
H -0.792 1.315 1.602
H -0.861 -0.648 0.302
H 0.348 -1.861 -0.086

CCBCCF

16
CCBCCF
C -0.879 0.428 -1.987
C -1.518 -0.148 -0.727
B -0.617 -0.332 0.533
C 0.900 0.054 0.549
C 1.610 -0.197 1.852
F 2.951 0.168 1.762
H -0.479 1.425 -1.808
H -1.596 0.504 -2.804
H -0.054 -0.195 -2.331
H -2.378 0.459 -0.417
H -1.971 -1.125 -0.936
H -1.124 -0.792 1.518
H 0.994 1.109 0.269
H 1.402 -0.490 -0.260
H 1.584 -1.252 2.125
H 1.175 0.385 2.664

N/C=C\[C@H]1C[C@@H]1Cl

15
N/C=C\[C@H]1C[C@@H]1Cl
N 1.417 -1.329 -1.097
C 0.255 -1.770 -0.485
C -0.749 -0.974 -0.092
C -0.671 0.501 -0.226
C -1.146 1.400 0.888
C 0.316 1.246 0.630
Cl 1.212 2.588 -0.062
H 1.622 -0.348 -0.996
H 2.225 -1.913 -0.977
H 0.175 -2.844 -0.389
H -1.647 -1.423 0.307
H -0.789 0.914 -1.221
H -1.538 0.934 1.781
H -1.595 2.341 0.611
H 0.913 0.681 1.328

CC(C)(C)N1C=CCC1

24
CC(C)(C)N1C=CCC1
C 1.793 0.614 0.137
C 0.465 0.655 -0.625
C -0.148 2.047 -0.524
C 0.713 0.343 -2.098
N -0.510 -0.316 -0.099
C -0.159 -1.675 -0.091
C -0.732 -2.366 0.901
C -1.615 -1.428 1.682
C -1.073 -0.063 1.238
H 2.246 -0.374 0.067
H 2.488 1.342 -0.281
H 1.655 0.851 1.192
H -1.111 2.076 -1.032
H -0.293 2.348 0.513
H 0.515 2.775 -0.992
H -0.231 0.322 -2.641
H 1.212 -0.615 -2.233
H 1.352 1.110 -2.534
H 0.464 -2.069 -0.878
H -0.684 -3.435 1.027
H -2.660 -1.546 1.379
H -1.566 -1.556 2.762
H -1.837 0.709 1.202
H -0.283 0.255 1.929

C=CC[C@H](O)/C=C\SC

21
C=CC[C@H](O)/C=C\SC
C 0.489 -1.979 -3.191
C -0.182 -1.207 -2.333
C 0.066 -1.177 -0.859
C 0.782 0.119 -0.453
O 2.049 0.212 -1.086
C 1.022 0.176 1.019
C 0.126 0.600 1.914
S -1.493 1.119 1.498
C -1.853 2.143 2.935
H 0.294 -1.941 -4.253
H 1.236 -2.681 -2.844
H -0.926 -0.516 -2.715
H -0.877 -1.233 -0.311
H 0.688 -2.022 -0.558
H 0.149 0.968 -0.741
H 1.927 -0.028 -2.009
H 1.984 -0.187 1.360
H 0.353 0.589 2.973
H -1.198 3.010 2.967
H -1.752 1.561 3.849
H -2.883 2.474 2.839

CC(C)(C)[C@H]1C=CCC[C@@H]1C(F)(F)F

31
CC(C)(C)[C@H]1C=CCC[C@@H]1C(F)(F)F
C 1.051 2.475 0.382
C 0.943 0.978 0.681
C 0.991 0.806 2.200
C 2.135 0.265 0.049
C -0.414 0.437 0.140
C -0.698 0.845 -1.282
C -1.003 0.016 -2.283
C -1.053 -1.472 -2.133
C -0.279 -1.917 -0.902
C -0.590 -1.085 0.345
C -1.970 -1.383 0.889
F -2.140 -0.841 2.106
F -2.181 -2.701 1.025
F -2.958 -0.910 0.117
H 1.914 2.892 0.901
H 0.163 3.009 0.724
H 1.180 2.668 -0.682
H 0.953 -0.240 2.504
H 0.157 1.324 2.676
H 1.919 1.224 2.592
H 2.099 0.330 -1.040
H 3.064 0.727 0.384
H 2.174 -0.788 0.330
H -1.169 0.941 0.753
H -0.710 1.909 -1.476
H -1.249 0.435 -3.251
H -0.634 -1.949 -3.020
H -2.095 -1.797 -2.077
H 0.785 -1.806 -1.105
H -0.457 -2.970 -0.690
H 0.073 -1.421 1.143

FC(F)(F)O[C@H]1C=C1c1ccc(Cl)cc1

21
FC(F)(F)O[C@H]1C=C1c1ccc(Cl)cc1
F 4.264 -0.958 -0.712
C 3.372 0.005 -0.562
F 4.027 1.175 -0.522
F 2.801 -0.142 0.645
O 2.493 -0.062 -1.561
C 1.424 0.913 -1.507
C 0.305 0.673 -2.418
C 0.070 0.454 -1.149
C -0.823 0.051 -0.088
C -0.406 0.087 1.243
C -1.267 -0.301 2.260
C -2.548 -0.727 1.937
Cl -3.623 -1.222 3.197
C -2.986 -0.768 0.616
C -2.118 -0.379 -0.392
H 1.816 1.897 -1.282
H -0.015 0.685 -3.443
H 0.597 0.413 1.477
H -0.952 -0.280 3.293
H -3.987 -1.105 0.392
H -2.441 -0.410 -1.423